**Bonds broken and formed (calculated, gas phase, 298.15 K, bond dissociation enthalpies in kJ/mol, ±2 kJ/mol)**

NCS(=O)(=O)NCBr + N → NCS(N)(=O)=O + NCBr; broken S-N in NCS(=O)(=O)NCBr 303.4, N-H in N 448.6; formed S-N in NCS(N)(=O)=O 318.7, N-H in NCBr 436.0; ΔH 752.0 - 754.7 = -2.7 kJ/mol

CC#C[SiH2]CC=O + ClCl → Cl + O=CC[SiH2]C#CCCl; broken H-C in CC#C[SiH2]CC=O 380.0, Cl-Cl in ClCl 242.0; formed H-Cl in Cl 431.1, C-Cl in O=CC[SiH2]C#CCCl 287.3; ΔH 622.0 - 718.4 = -96.4 kJ/mol